**Computed bond strengths of CN(C)N1CC(c2ccccc2)CC1=O (isolated molecules, 298.15 K, ±0.03 eV)**

bond,radicals formed,bond dissociation enthalpy (eV)
C-N,[CH3] + C[N]N1CC(c2ccccc2)CC1=O,2.917
N-N,C[N]C + O=C1CC(c2ccccc2)C[N]1,3.015
C-H,CN(C)N1C[C](c2ccccc2)CC1=O + [H],3.666
C-H,CN(C)N1[CH]C(c2ccccc2)CC1=O + [H],4.025
C-H,CN(C)N1CC(c2ccccc2)[CH]C1=O + [H],4.124
C-H,[CH2]N(C)N1CC(c2ccccc2)CC1=O + [H],4.165
C-C,CN(C)N1C[CH]CC1=O + [c]1ccccc1,4.359
C-H,CN(C)N1CC(c2[c]cccc2)CC1=O + [H],4.855
C-H,CN(C)N1CC(c2c[c]ccc2)CC1=O + [H],4.884
C-H,CN(C)N1CC(c2cc[c]cc2)CC1=O + [H],4.901